## Isomers (computed, gas phase, 298.15 K)

### C10H19NO (±0.2 kcal/mol)

isomer: ΔH relative to the lowest isomer listed (kcal/mol)
- OCN1CCC[C@H]2CCCC[C@@H]21: 0.7
- OCN1CCC[C@H]2CCCC[C@H]21: 0.0

### C15H19BN2O6 (±0.3 kcal/mol)

- CC(=O)[C@]1(NC(=O)c2ccccc2)O[C@@H]1C(=O)CN(C)CB(O)O: 2.7
- CC(=O)[C@]1(NC(=O)c2ccccc2)O[C@H]1C(=O)CN(C)CB(O)O: 0.0

### C16H23NO (±0.3 kcal/mol)

- CC(C)/C=C/N1CCc2cc(CCO)ccc2C1: 0.0
- CC(C)/C=C\N1CCc2cc(CCO)ccc2C1: 3.8

### C15H20ClN3O2 (±0.3 kcal/mol)

- C#CCC(=O)[C@H]1c2ncn([C@@H](N)Cl)c2[C@H](C(C)C)C[C@H]1O: 0.5
- C#CCC(=O)[C@H]1c2ncn([C@H](N)Cl)c2[C@H](C(C)C)C[C@@H]1O: 0.6
- C#CCC(=O)[C@H]1c2ncn([C@H](N)Cl)c2[C@@H](C(C)C)C[C@@H]1O: 1.4
- C#CCC(=O)[C@H]1c2ncn([C@@H](N)Cl)c2[C@@H](C(C)C)C[C@H]1O: 0.0

### C6H12O3 (±0.19 kcal/mol)

- OCC[C@H]1O[C@@H]1CCO: 0.0
- OCC[C@H]1O[C@H]1CCO: 2.7

### C7H10O2 (±0.4 kcal/mol)

- CO/C=C/C=C/C=C/O: 30.3
- C=C(C)CC(=C=O)CO: 21.7
- C/C(=C\C1CC1)C(=O)O: 0.0
- C=C(CC(=O)O)C1CC1: 4.5
- C=C(C)C(=C=O)COC: 28.5
- O=C(O)/C=C/CC1CC1: 3.6
- O=C(/C=C/CO)C1CC1: 22.6
- CCC=C=COC(C)=O: 19.8
- CCc1ccc(CO)o1: 1.3
- O/C=C(/C1CC1)[C@H]1CO1: 46.1
- O=CC=C=CCCCO: 32.0
- O=C(/C=C\O)CC1CC1: 11.6

### C12H12N6O3 (±0.3 kcal/mol)

- O=[N+]([O-])[C@H]1C[C@@H](/N=N/c2ccc(CO)cn2)c2cn[nH]c21: 1.0
- O=[N+]([O-])[C@H]1C[C@H](/N=N/c2ccc(CO)cn2)c2cn[nH]c21: 0.0

### C8H16N2 (±0.2 kcal/mol)

- C1CNC[C@H]2NCC[C@H]2C1: 0.0
- C1CNC[C@H]2NCC[C@@H]2C1: 2.3